A relaxed molecule: calculated positions (Å); atoms in the order of the SMILES, hydrogens last

atom x y z
C1 0.458 1.919 2.582
S2 1.052 1.805 0.896
O3 0.881 3.138 0.275
C4 -0.343 0.768 0.287
C5 -0.335 0.789 -1.235
C6 0.658 -0.317 -1.622
C7 0.433 -1.412 -0.566
Si8 -0.884 -2.665 -1.083
C9 -0.034 -0.675 0.666
O10 -0.136 -1.136 1.780
H11 0.331 0.914 2.980
H12 -0.486 2.461 2.566
H13 1.203 2.472 3.148
H14 -1.249 1.145 0.757
H15 -1.334 0.547 -1.597
H16 -0.062 1.769 -1.623
H17 1.680 0.062 -1.556
H18 0.505 -0.660 -2.645
H19 1.325 -1.990 -0.319
H20 -1.088 -3.657 -0.017
H21 -0.429 -3.323 -2.323
H22 -2.151 -1.955 -1.353

Bonds of each atom but hydrogen, with their lengths:
C1: S2 1.791, H11 1.088, H12 1.089, H13 1.087
S2: C1 1.791, O3 1.480, C4 1.842
O3: S2 1.480
C4: S2 1.842, C5 1.522, C9 1.524, H14 1.088
C5: C4 1.522, C6 1.536, H15 1.090, H16 1.089
C6: C5 1.536, C7 1.538, H17 1.092, H18 1.090
C7: C6 1.538, Si8 1.890, C9 1.510, H19 1.091
Si8: C7 1.890, H20 1.470, H21 1.476, H22 1.477
C9: C4 1.524, C7 1.510, O10 1.210
O10: C9 1.210

Double bonds: S2=O3, C9=O10

C7 [C@H]: H19, Si8, C9 anticlockwise seen from C6

SMILES: C[S@](=O)[C@H]1CC[C@H]([SiH3])C1=O